Bond dissociation enthalpy by substituent (calculated, gas phase, 298.15 K, from a machine-learned potential, ±0.5 kcal/mol):

substituent: molecule | product | bond dissociation enthalpy (kcal/mol)
- carboxy: CSC1CCN(C(=O)O)C(=O)C1 | CSC1C[CH]N(C(=O)O)C(=O)C1 + [H] | 94.5
- vinyl: C=CN1CCC(SC)CC1=O | C=CN1[CH]CC(SC)CC1=O + [H] | 93.0
- methyl: CSC1CCN(C)C(=O)C1 | CSC1C[CH]N(C)C(=O)C1 + [H] | 90.9
- formyl: CSC1CCN(C=O)C(=O)C1 | CSC1C[CH]N(C=O)C(=O)C1 + [H] | 93.6
- acetoxy: CSC1CCN(OC(C)=O)C(=O)C1 | CSC1C[CH]N(OC(C)=O)C(=O)C1 + [H] | 92.4